**Deprotonation enthalpies, computed (isolated molecules, 298.15 K, machine-learned potential, ±0.5 kcal/mol)**

O=C(O)CS(=O)(=O)NCO:

ion formed: atom; deprotonation enthalpy (kcal/mol)
- O=C([O-])CS(=O)(=O)NCO: O; 318.0
- O=C(O)CS(=O)(=O)[N-]CO: N; 327.4
- O=C(O)[CH-]S(=O)(=O)NCO: C; 336.7
- O=C(O)CS(=O)(=O)NC[O-]: O; 347.9

O=C(O)CS(=O)(=O)NCS:

- O=C([O-])CS(=O)(=O)NCS: O; 320.7
- O=C(O)CS(=O)(=O)NC[S-]: S; 326.1
- O=C(O)[CH-]S(=O)(=O)NCS: C; 332.9
- O=C(O)CS(=O)(=O)[N-]CS: N; 334.7